Proton affinities, calculated (isolated molecules, 298.15 K, ±0.5 kcal/mol)

O=C(CBr)OCC(F)(F)F

{"ion_formed": "[OH+]=C(CBr)OCC(F)(F)F", "atom": "O", "proton_affinity_kcal_per_mol": 187.0}
{"ion_formed": "O=C(CBr)[OH+]CC(F)(F)F", "atom": "O", "proton_affinity_kcal_per_mol": 168.0}

O=C(CBr)OCC1CC1

{"ion_formed": "[OH+]=C(CBr)OCC1CC1", "atom": "O", "proton_affinity_kcal_per_mol": 199.8}
{"ion_formed": "O=C(CBr)[OH+]CC1CC1", "atom": "O", "proton_affinity_kcal_per_mol": 182.8}